Conformers, calculated (isolated molecules, atoms numbered as in the SMILES, hydrogens last, ±0.4 kJ/mol)

**O=[N+]([O-])C/C=C\c1cccc(S)c1**

conformer: shape, relative energy (kJ/mol)
1: O1-N2-C4-C5 -80°; N2-C4-C5-C6 -112°; C5-C6-C7-C8 -138°; C10-C11-S12-H21 178°, 0.0
2: O1-N2-C4-C5 -77°; N2-C4-C5-C6 -113°; C5-C6-C7-C8 45°; C10-C11-S12-H21 0°, 2.6
3: O1-N2-C4-C5 -82°; N2-C4-C5-C6 -112°; C5-C6-C7-C8 -138°; C10-C11-S12-H21 -2°, 2.9

**O=[N+]([O-])c1cccc(/C=C/CCO)c1**

1: O1-N2-C4-C5 -179°; C7-C8-C9-C10 -172°; C9-C10-C11-C12 105°; C10-C11-C12-O13 -65°; C11-C12-O13-H24 55°, 0.0
2: O1-N2-C4-C5 2°; C7-C8-C9-C10 -13°; C9-C10-C11-C12 108°; C10-C11-C12-O13 -64°; C11-C12-O13-H24 53°, 1.0
3: O1-N2-C4-C5 -179°; C7-C8-C9-C10 10°; C9-C10-C11-C12 105°; C10-C11-C12-O13 -65°; C11-C12-O13-H24 52°, 1.0
4: O1-N2-C4-C5 -178°; C7-C8-C9-C10 -8°; C9-C10-C11-C12 -120°; C10-C11-C12-O13 -62°; C11-C12-O13-H24 179°, 3.0
5: O1-N2-C4-C5 -178°; C7-C8-C9-C10 -10°; C9-C10-C11-C12 122°; C10-C11-C12-O13 63°; C11-C12-O13-H24 -177°, 3.0

**O=[N+]([O-])c1cccc(/C=C\CCO)c1**

1: O1-N2-C4-C5 -1°; C7-C8-C9-C10 41°; C9-C10-C11-C12 -110°; C10-C11-C12-O13 61°; C11-C12-O13-H24 -63°, 0.0
2: O1-N2-C4-C5 -179°; C7-C8-C9-C10 -139°; C9-C10-C11-C12 -114°; C10-C11-C12-O13 65°; C11-C12-O13-H24 171°, 3.1
3: O1-N2-C4-C5 -2°; C7-C8-C9-C10 -146°; C9-C10-C11-C12 142°; C10-C11-C12-O13 64°; C11-C12-O13-H24 -178°, 5.1
4: O1-N2-C4-C5 180°; C7-C8-C9-C10 -140°; C9-C10-C11-C12 -111°; C10-C11-C12-O13 -62°; C11-C12-O13-H24 176°, 5.4
5: O1-N2-C4-C5 178°; C7-C8-C9-C10 -147°; C9-C10-C11-C12 145°; C10-C11-C12-O13 61°; C11-C12-O13-H24 68°, 5.6

**O=[N+]([O-])c1cccc(/C=C\CO)c1**

1: O1-N2-C4-C5 179°; C7-C8-C9-C10 35°; C9-C10-C11-O12 -88°; C10-C11-O12-H21 -56°, 0.0
2: O1-N2-C4-C5 -178°; C7-C8-C9-C10 -38°; C9-C10-C11-O12 -139°; C10-C11-O12-H21 63°, 1.0
3: O1-N2-C4-C5 -177°; C7-C8-C9-C10 147°; C9-C10-C11-O12 92°; C10-C11-O12-H21 177°, 1.3
4: O1-N2-C4-C5 180°; C7-C8-C9-C10 -147°; C9-C10-C11-O12 143°; C10-C11-O12-H21 70°, 4.7
5: O1-N2-C4-C5 180°; C7-C8-C9-C10 -28°; C9-C10-C11-O12 -36°; C10-C11-O12-H21 -49°, 8.5

**O=[N+]([O-])c1cccc(/C=C/CS)c1**

1: O1-N2-C4-C5 0°; C7-C8-C9-C10 -8°; C9-C10-C11-S12 -116°; C10-C11-S12-H21 59°, 0.0
2: O1-N2-C4-C5 1°; C7-C8-C9-C10 -168°; C9-C10-C11-S12 117°; C10-C11-S12-H21 -58°, 0.1
3: O1-N2-C4-C5 1°; C7-C8-C9-C10 -173°; C9-C10-C11-S12 -115°; C10-C11-S12-H21 -68°, 4.4
4: O1-N2-C4-C5 0°; C7-C8-C9-C10 -164°; C9-C10-C11-S12 116°; C10-C11-S12-H21 68°, 4.4

**OC/C=C/c1cccc(-c2ccccc2)c1**

1: H17-O1-C2-C3 -55°; O1-C2-C3-C4 121°; C3-C4-C5-C6 -177°; C8-C9-C10-C11 -140°, 0.0
2: H17-O1-C2-C3 55°; O1-C2-C3-C4 -121°; C3-C4-C5-C6 -172°; C8-C9-C10-C11 40°, 0.0
3: H17-O1-C2-C3 55°; O1-C2-C3-C4 -121°; C3-C4-C5-C6 12°; C8-C9-C10-C11 -38°, 0.1
4: H17-O1-C2-C3 56°; O1-C2-C3-C4 -121°; C3-C4-C5-C6 170°; C8-C9-C10-C11 -142°, 0.1
5: H17-O1-C2-C3 55°; O1-C2-C3-C4 -120°; C3-C4-C5-C6 -164°; C8-C9-C10-C11 -37°, 0.1